Isomers (computed, isolated molecules, 298.15 K, ±0.02 eV)

C4H4FNS2

isomer: enthalpy above the lowest of these (eV)
CSc1csc(F)n1: 0.141
CSc1nc(F)cs1: 0.000

C8H9O5P

O=P(O)(O)O/C=C\Oc1ccccc1: 1.589
O=C(O)Cc1cccc(P(=O)(O)O)c1: 0.492
O=C(Cc1ccccc1)OP(=O)(O)O: 0.000